## Calculated enthalpies of isomers (isolated molecules, 298.15 K)

### C11H16O (±0.01 eV)

| isomer | relative enthalpy (eV) |
| --- | --- |
| C#CC[C@H](C=C)C[C@H](C=C)CO | 0.000 |
| C#CC[C@H](C=C)C[C@@H](C=C)CO | 0.042 |

### C10H11FO (±0.02 eV)

| isomer | relative enthalpy (eV) |
| --- | --- |
| CC(=O)Cc1ccc(CF)cc1 | 0.000 |
| C[C@H](O)/C=C/c1ccc(F)cc1 | 0.453 |

### C9H14 (±0.008 eV)

| isomer | relative enthalpy (eV) |
| --- | --- |
| C=C(C)/C=C/C(=C)CC | 0.000 |
| C=C(C)/C=C\C(=C)CC | 0.309 |

### C11H21NO (±0.01 eV)

| isomer | relative enthalpy (eV) |
| --- | --- |
| CN(C)[C@H]1CC[C@@H](C(C)(C)C)C1=O | 0.005 |
| CN(C)[C@H]1CC[C@H](C(C)(C)C)C1=O | 0.000 |

### C15H22N2S (±0.012 eV)

| isomer | relative enthalpy (eV) |
| --- | --- |
| c1cc(CS[C@H]2CCC[C@@H]3CCCC[C@H]32)ncn1 | 0.325 |
| c1cc(CS[C@H]2CCC[C@@H]3CCCC[C@@H]32)ncn1 | 0.056 |
| c1cc(CS[C@H]2CCC[C@H]3CCCC[C@@H]32)ncn1 | 0.000 |
| c1cc(CS[C@H]2CCC[C@H]3CCCC[C@H]32)ncn1 | 0.086 |

### C16H18 (±0.03 eV)

| isomer | relative enthalpy (eV) |
| --- | --- |
| C=C[C@H](C#CC)C[C@H](C=C)c1ccccc1 | 2.998 |
| CC(C)(Cc1ccccc1)c1ccccc1 | 0.000 |